Calculated geometry and vibrations of CCN(C(C)=O)c1nc(O[Si](C)(C)CC=O)c(O)[nH]1, C11H19N3O4Si (gas phase, Å, at the energy minimum)

Vibrational wavenumbers, cm⁻¹: 23, 26, 34, 54, 83, 97, 105, 114, 145, 149, 158, 168, 170, 186, 196, 197, 215, 222, 227, 260, 294, 299, 329, 337, 376, 398, 416, 447, 497, 546, 584, 591, 603, 629, 640, 654, 664, 683, 689, 703, 737, 746, 761, 783, 786, 811, 850, 858, 888, 959, 978, 981, 1015, 1043, 1057, 1065, 1114, 1136, 1154, 1172, 1190, 1212, 1248, 1294, 1298, 1309, 1322, 1379, 1382, 1403, 1417, 1430, 1445, 1449, 1454, 1458, 1463, 1467, 1471, 1476, 1495, 1497, 1509, 1515, 1527, 1591, 1698, 1712, 1744, 2954, 3028, 3035, 3041, 3042, 3056, 3100, 3110, 3115, 3118, 3120, 3121, 3125, 3129, 3133, 3157, 3174, 3563, 3607
Zero-point energy: 8.287 eV
Entropy at 298.15 K (vibrations below 60 cm^-1 counted as 60): 639.7 J/(mol K)
Rotational constants (GHz): 0.604, 0.205, 0.176

38
CCN(C(C)=O)c1nc(O[Si](C)(C)CC=O)c(O)[nH]1 C11H19N3O4Si
O 2.2738 -1.1581 -2.8291
H -2.9342 -0.5204 -4.2282
C 1.6366 -0.3386 -3.4633
N 0.8198 -1.8224 0.8805
O 0.8913 -2.9175 -1.2373
H -2.4733 1.1385 -4.6246
N 0.2130 -0.3865 2.7476
C -0.6784 0.7130 3.1256
C -0.4367 1.8081 -2.0810
H 0.0229 -1.5842 -4.0643
H 0.4333 1.6208 -1.4495
H -0.8422 2.8523 2.9725
O 1.9421 -1.7808 3.2300
N -0.8190 -0.3533 0.5983
H 1.3540 0.7830 4.9478
C -0.1424 2.0662 2.6916
H -1.6332 0.5195 2.6450
O -1.4293 -0.8669 -1.6418
C -0.6377 -1.0737 -0.5563
H 0.3862 -0.5619 5.5507
H 0.8186 2.2794 3.1590
H 1.4581 -2.4647 -1.8870
C 0.2561 -0.5239 -3.9582
C 1.1798 -0.8873 3.5778
C -2.6172 0.4330 -3.8056
C 0.0709 -0.8440 1.4317
H 2.0979 0.6398 -3.6772
H -0.8277 0.6736 4.1999
H -1.2029 2.2659 -1.4550
H 2.1445 -0.7307 5.4367
H 1.5510 -2.3124 1.3718
Si -1.0694 0.2270 -2.8156
H -0.1516 2.5219 -2.8559
C 0.3695 -1.9828 -0.4182
H 0.1500 -0.0201 -4.9222
C 1.2675 -0.3016 4.9655
H -0.0184 2.0854 1.6110
H -3.4230 0.8043 -3.1726